# Conformers, calculated (gas phase, atoms numbered as in the SMILES, hydrogens last, from a machine-learned potential, ±0.1 kcal/mol)

## C(#C[C@H]1CCC[C@@H]2CSCC[C@@H]21)c1cccc2c1CCO2

{"conformer": "1", "shape": "C2 on C3 axial; C8 on C7 equatorial; C11 on C12 axial; C6 on C7 axial; C3 on C12 equatorial", "energy_above_the_lowest_kcal_per_mol": 0.00}
{"conformer": "2", "shape": "differs in other angles", "energy_above_the_lowest_kcal_per_mol": 4.73}
{"conformer": "3", "shape": "differs in other angles", "energy_above_the_lowest_kcal_per_mol": 6.36}
{"conformer": "4", "shape": "differs in other angles", "energy_above_the_lowest_kcal_per_mol": 7.45}

## O=CCOc1cccc(C(=O)O)c1

{"conformer": "1", "shape": "O1-C2-C3-O4 -172°; C2-C3-O4-C5 73°; C3-O4-C5-C6 -180°; C8-C9-C10-O11 -179°; C9-C10-O12-H20 180°", "energy_above_the_lowest_kcal_per_mol": 0.00}
{"conformer": "2", "shape": "O1-C2-C3-O4 167°; C2-C3-O4-C5 -72°; C3-O4-C5-C6 -180°; C8-C9-C10-O11 0°; C9-C10-O12-H20 180°", "energy_above_the_lowest_kcal_per_mol": 0.06}
{"conformer": "3", "shape": "O1-C2-C3-O4 -179°; C2-C3-O4-C5 -179°; C3-O4-C5-C6 -1°; C8-C9-C10-O11 -1°; C9-C10-O12-H20 180°", "energy_above_the_lowest_kcal_per_mol": 0.25}
{"conformer": "4", "shape": "O1-C2-C3-O4 -180°; C2-C3-O4-C5 179°; C3-O4-C5-C6 2°; C8-C9-C10-O11 -179°; C9-C10-O12-H20 -180°", "energy_above_the_lowest_kcal_per_mol": 0.28}
{"conformer": "5", "shape": "O1-C2-C3-O4 0°; C2-C3-O4-C5 -76°; C3-O4-C5-C6 -178°; C8-C9-C10-O11 179°; C9-C10-O12-H20 180°", "energy_above_the_lowest_kcal_per_mol": 0.46}

## O/N=C\c1cc(OCS)nnn1

{"conformer": "1", "shape": "H13-O1-N2-C3 -179°; N2-C3-C4-C5 0°; C5-C6-O7-C8 177°; C6-O7-C8-S9 -76°; O7-C8-S9-H18 82°", "energy_above_the_lowest_kcal_per_mol": 0.00}
{"conformer": "2", "shape": "H13-O1-N2-C3 0°; N2-C3-C4-C5 180°; C5-C6-O7-C8 178°; C6-O7-C8-S9 -76°; O7-C8-S9-H18 82°; hydrogen bond O1-H···N12 1.77 Å", "energy_above_the_lowest_kcal_per_mol": 0.81}
{"conformer": "3", "shape": "H13-O1-N2-C3 -180°; N2-C3-C4-C5 -1°; C5-C6-O7-C8 -175°; C6-O7-C8-S9 74°; O7-C8-S9-H18 81°", "energy_above_the_lowest_kcal_per_mol": 1.15}
{"conformer": "4", "shape": "H13-O1-N2-C3 180°; N2-C3-C4-C5 -1°; C5-C6-O7-C8 179°; C6-O7-C8-S9 178°; O7-C8-S9-H18 74°", "energy_above_the_lowest_kcal_per_mol": 2.39}

## O=CN1CC[C@H](COc2cnn(CO)n2)O[C@H]1F

{"conformer": "1", "shape": "O1-C2-N3-C4 3°; C5-C6-C7-O8 65°; C6-C7-O8-C9 -180°; C7-O8-C9-C10 -180°; N11-N12-C13-O14 -80°", "energy_above_the_lowest_kcal_per_mol": 0.00}
{"conformer": "2", "shape": "O1-C2-N3-C4 1°; C5-C6-C7-O8 58°; C6-C7-O8-C9 81°; C7-O8-C9-C10 176°; N11-N12-C13-O14 -81°", "energy_above_the_lowest_kcal_per_mol": 0.22}
{"conformer": "3", "shape": "O1-C2-N3-C4 2°; C5-C6-C7-O8 -50°; C6-C7-O8-C9 -99°; C7-O8-C9-C10 15°; N11-N12-C13-O14 97°", "energy_above_the_lowest_kcal_per_mol": 2.55}
{"conformer": "4", "shape": "O1-C2-N3-C4 -2°; C5-C6-C7-O8 -51°; C6-C7-O8-C9 179°; C7-O8-C9-C10 178°; N11-N12-C13-O14 -95°", "energy_above_the_lowest_kcal_per_mol": 3.02}
{"conformer": "5", "shape": "O1-C2-N3-C4 2°; C5-C6-C7-O8 171°; C6-C7-O8-C9 -76°; C7-O8-C9-C10 176°; N11-N12-C13-O14 -93°", "energy_above_the_lowest_kcal_per_mol": 3.31}